Reaction enthalpies from bond strengths, computed (isolated molecules, 298.15 K, bond dissociation enthalpies in kJ/mol, machine-learned potential, ±1.9 kJ/mol)

C#Cc1cnc(C(N)=O)nc1 + methane, C → C#Cc1cnc(C)nc1 + formamide, NC=O: ΔH 16.8 kJ/mol
  broken: C-C in C#Cc1cnc(C(N)=O)nc1 404.3, C-H in methane, C 438.0
  formed: C-C in C#Cc1cnc(C)nc1 432.9, C-H in formamide, NC=O 392.6

CSCN(C=O)CCl + hydrogen, [H][H] → methane, C + O=CN(CS)CCl: ΔH -54.0 kJ/mol
  broken: C-S in CSCN(C=O)CCl 315.9, H-H in hydrogen, [H][H] 435.4
  formed: C-H in methane, C 438.0, S-H in O=CN(CS)CCl 367.3

CSC1C=C1Br + methane, C → CC1C=C1Br + methanethiol, CS: ΔH 8.2 kJ/mol
  broken: C-S in CSC1C=C1Br 310.5, C-H in methane, C 438.0
  formed: C-C in CC1C=C1Br 380.0, S-H in methanethiol, CS 360.3